## Bonds broken and formed (calculated, isolated molecules, 298.15 K, bond dissociation enthalpies in kcal/mol, ±0.6 kcal/mol)

O=C(O)c1nc(Cc2ccccc2)cs1 + hydrogen sulfide (S) → Sc1nc(Cc2ccccc2)cs1 + formic acid (O=CO); broken C-C in O=C(O)c1nc(Cc2ccccc2)cs1 103.2, S-H in hydrogen sulfide (S) 90.9; formed C-S in Sc1nc(Cc2ccccc2)cs1 86.6, C-H in formic acid (O=CO) 98.4; ΔH 194.1 - 185.0 = 9.1 kcal/mol